**Enthalpies of homolysis, calculated (gas phase, 298.15 K, machine-learned potential, ±0.5 kcal/mol)**

**c1cnc2nnsc2c1**

bond	radicals formed	enthalpy of homolysis (kcal/mol)
C-H	[c]1cnc2nnsc2c1 + [H]	114.1
C-H	[c]1ccnc2nnsc12 + [H]	112.7
C-H	[c]1ccc2snnc2n1 + [H]	108.1

**c1cnc2nocc2n1**

bond	radicals formed	enthalpy of homolysis (kcal/mol)
C-H	[c]1onc2nccnc12 + [H]	118.8
C-H	[c]1cnc2nocc2n1 + [H]	107.3
C-H	[c]1cnc2conc2n1 + [H]	106.3

**c1cnc2nonc2c1**

bond	radicals formed	enthalpy of homolysis (kcal/mol)
C-H	[c]1ccnc2nonc12 + [H]	114.4
C-H	[c]1cnc2nonc2c1 + [H]	114.2
C-H	[c]1ccc2nonc2n1 + [H]	107.1

**c1cnc2nscc2c1**

bond	radicals formed	enthalpy of homolysis (kcal/mol)
C-H	[c]1snc2ncccc12 + [H]	116.6
C-H	[c]1cnc2nscc2c1 + [H]	113.8
C-H	[c]1ccnc2nscc12 + [H]	112.1
C-H	[c]1ccc2csnc2n1 + [H]	105.8

**c1cnc2ocnc2n1**

bond	radicals formed	enthalpy of homolysis (kcal/mol)
C-H	[c]1nc2nccnc2o1 + [H]	117.7
C-H	[c]1cnc2ncoc2n1 + [H]	110.0
C-H	[c]1cnc2ocnc2n1 + [H]	109.5

**c1cnc2oncc2c1**

bond	radicals formed	enthalpy of homolysis (kcal/mol)
C-H	[c]1noc2ncccc12 + [H]	115.9
C-H	[c]1cnc2oncc2c1 + [H]	114.7
C-H	[c]1ccnc2oncc12 + [H]	113.1
C-H	[c]1ccc2cnoc2n1 + [H]	108.7

**c1cnc2onnc2n1**

bond	radicals formed	enthalpy of homolysis (kcal/mol)
C-H	[c]1cnc2onnc2n1 + [H]	110.2
C-H	[c]1cnc2nnoc2n1 + [H]	109.2

**c1cnc2sccc2n1**

bond	radicals formed	enthalpy of homolysis (kcal/mol)
C-H	[c]1csc2nccnc12 + [H]	116.8
C-H	[c]1cc2nccnc2s1 + [H]	116.5
C-H	[c]1cnc2ccsc2n1 + [H]	108.4
C-H	[c]1cnc2sccc2n1 + [H]	107.8